Calculated positions (nm), a relaxed molecule. Atoms in the order of the SMILES, hydrogens last

Positions:
F1 -0.2737 -0.0765 -0.1907
C2 -0.2499 0.0514 -0.2268
O3 -0.2760 0.1461 -0.1297
C4 -0.1374 0.1224 -0.1663
C5 -0.0498 0.0596 -0.0646
C6 -0.1019 -0.0063 0.0463
C7 -0.0167 -0.0648 0.1391
C8 0.1207 -0.0576 0.1206
C9 0.2154 -0.1183 0.2199
F10 0.1522 -0.1872 0.3150
F11 0.2889 -0.0244 0.2812
F12 0.3018 -0.2018 0.1608
C13 0.1738 0.0084 0.0103
C14 0.0884 0.0673 -0.0816
H15 -0.2872 0.0706 -0.3265
H16 -0.0929 0.2037 -0.2226
H17 -0.2090 -0.0108 0.0601
H18 -0.0569 -0.1156 0.2254
H19 0.2808 0.0141 -0.0032
H20 0.1293 0.1196 -0.1671

Bonds of each atom but hydrogen, with their lengths:
F1: C2 0.1350
C2: F1 0.1350, O3 0.1381, C4 0.1461, H15 0.1082
O3: C2 0.1381, C4 0.1453
C4: C2 0.1461, O3 0.1453, C5 0.1482, H16 0.1084
C5: C4 0.1482, C6 0.1391, C14 0.1395
C6: C5 0.1391, C7 0.1389, H17 0.1081
C7: C6 0.1389, C8 0.1388, H18 0.1079
C8: C7 0.1388, C9 0.1500, C13 0.1391
C9: C8 0.1500, F10 0.1334, F11 0.1341, F12 0.1339
F10: C9 0.1334
F11: C9 0.1341
F12: C9 0.1339
C13: C8 0.1391, C14 0.1386, H19 0.1080
C14: C5 0.1395, C13 0.1386, H20 0.1083

Aromatic bonds: C5:C6, C5:C14, C6:C7, C7:C8, C8:C13, C13:C14

SMILES: F[C@H]1O[C@H]1c1ccc(C(F)(F)F)cc1